# Computed geometry and vibrations of CSc1ccc(CCO)cc1, C9H12OS (gas phase, Å, at the energy minimum)

Vibrational wavenumbers, cm⁻¹: 37, 53, 68, 124, 173, 201, 247, 296, 330, 355, 364, 411, 414, 464, 549, 636, 645, 734, 752, 796, 824, 844, 882, 950, 965, 976, 981, 988, 1036, 1052, 1092, 1118, 1137, 1197, 1208, 1226, 1236, 1312, 1343, 1359, 1368, 1388, 1424, 1437, 1477, 1484, 1495, 1515, 1535, 1608, 1651, 3011, 3042, 3046, 3097, 3107, 3135, 3149, 3167, 3175, 3185, 3211, 3810
Zero-point energy: 119.9 kcal/mol
Entropy at 298.15 K (vibrations below 60 cm^-1 counted as 60): 443.6 J/(mol K)
Rotational constants (GHz): 2.469, 0.442, 0.410

23
CSc1ccc(CCO)cc1
H 2.19 -0.62 1.39
C -0.68 -0.64 -0.39
H 3.00 -1.19 -1.26
C -1.29 0.50 0.14
H 1.11 -0.40 -2.38
C -0.64 1.24 1.13
C 1.25 -2.25 -0.58
H -3.33 3.77 1.49
H 2.69 -2.70 -2.12
H -2.26 0.79 -0.22
H -3.53 2.02 1.25
H -2.75 3.03 -0.01
H 1.13 1.38 2.34
C 1.21 -0.31 1.03
S -1.30 2.68 1.89
H 1.81 -2.80 0.18
H -1.20 -1.20 -1.15
C -2.88 2.88 1.06
O 1.56 -1.17 -2.75
H 0.51 -2.93 -1.00
C 0.57 -1.06 0.04
C 0.62 0.82 1.57
C 2.22 -1.83 -1.68